Calculated electron affinities of radicals (isolated molecules, 298.15 K, from a machine-learned potential, ±2 kJ/mol)

| radical | anion | electron affinity (kJ/mol) |
| --- | --- | --- |
| COC(=O)[CH]OCBr | COC(=O)[CH-]OCBr | 184.8 |
| COC(=O)[CH]OCCO | COC(=O)[CH-]OCCO | 174.2 |
| COC(=O)COCC[O] | COC(=O)COCC[O-] | 216.9 |